Conformers, computed (gas phase, atoms numbered as in the SMILES, hydrogens last, ±0.004 eV):

**NCc1ccc([N+](=O)[O-])c(C(=O)CC=O)n1**

conformer: shape | ΔE (eV)
1: H17-N1-C2-C3 -164°; N1-C2-C3-C4 17°; C5-C6-N7-O8 163°; C6-C10-C11-O12 -81°; C10-C11-C13-C14 -52° | 0.000
2: H17-N1-C2-C3 -78°; N1-C2-C3-C4 -17°; C5-C6-N7-O8 27°; C6-C10-C11-O12 57°; C10-C11-C13-C14 51° | 0.044
3: H17-N1-C2-C3 -62°; N1-C2-C3-C4 126°; C5-C6-N7-O8 24°; C6-C10-C11-O12 65°; C10-C11-C13-C14 107° | 0.058
4: H17-N1-C2-C3 56°; N1-C2-C3-C4 121°; C5-C6-N7-O8 -136°; C6-C10-C11-O12 36°; C10-C11-C13-C14 56° | 0.062
5: H17-N1-C2-C3 -61°; N1-C2-C3-C4 127°; C5-C6-N7-O8 -159°; C6-C10-C11-O12 74°; C10-C11-C13-C14 -179° | 0.062

**NCc1ccc([N+](=O)[O-])cc1NS(=O)(=O)c1cnoc1**

1: H21-N1-C2-C3 66°; N1-C2-C3-C4 -127°; C5-C6-N7-O8 -7°; C10-C11-N12-S13 17°; C11-N12-S13-O14 171°; hydrogen bond N12-H···N1 1.95 Å | 0.000
2: H21-N1-C2-C3 -177°; N1-C2-C3-C4 -128°; C5-C6-N7-O8 -1°; C10-C11-N12-S13 -67°; C11-N12-S13-O14 52°; hydrogen bond N12-H···N1 2.00 Å | 0.019
3: H21-N1-C2-C3 -69°; N1-C2-C3-C4 125°; C5-C6-N7-O8 -4°; C10-C11-N12-S13 84°; C11-N12-S13-O14 28°; hydrogen bond N12-H···N1 2.03 Å | 0.064
4: H21-N1-C2-C3 174°; N1-C2-C3-C4 125°; C5-C6-N7-O8 -5°; C10-C11-N12-S13 76°; C11-N12-S13-O14 19°; hydrogen bond N12-H···N1 2.03 Å | 0.105
5: H21-N1-C2-C3 174°; N1-C2-C3-C4 126°; C5-C6-N7-O8 3°; C10-C11-N12-S13 80°; C11-N12-S13-O14 -42°; hydrogen bond N12-H···N1 1.98 Å | 0.128

**NCc1ccc2c(Cl)cc(S(N)(=O)=O)c(N)c2n1**

1: H19-N1-C2-C3 74°; N1-C2-C3-C4 35°; C9-C10-S11-N12 109°; C10-S11-N12-H26 60°; C10-C15-N16-H28 -171°; hydrogen bond N16-H···O14 2.10 Å | 0.000
2: H19-N1-C2-C3 167°; N1-C2-C3-C4 -37°; C9-C10-S11-N12 109°; C10-S11-N12-H26 -68°; C10-C15-N16-H28 -171°; hydrogen bond N16-H···O13 2.09 Å | 0.001
3: H19-N1-C2-C3 -170°; N1-C2-C3-C4 38°; C9-C10-S11-N12 104°; C10-S11-N12-H26 131°; C10-C15-N16-H28 -171°; hydrogen bond N16-H···O14 2.07 Å | 0.060
4: H19-N1-C2-C3 -56°; N1-C2-C3-C4 -177°; C9-C10-S11-N12 -103°; C10-S11-N12-H26 -131°; C10-C15-N16-H28 26°; hydrogen bond N16-H···O13 2.06 Å | 0.065
5: H19-N1-C2-C3 61°; N1-C2-C3-C4 -113°; C9-C10-S11-N12 103°; C10-S11-N12-H26 -104°; C10-C15-N16-H28 -26°; hydrogen bond N16-H···O13 2.05 Å | 0.079

**NCc1ccc2c(N)cc(NCS)cc2c1**

1: H17-N1-C2-C3 -68°; N1-C2-C3-C4 161°; C6-C7-N8-H23 37°; C9-C10-N11-C12 -164°; C10-N11-C12-S13 69° | 0.000
2: H17-N1-C2-C3 -64°; N1-C2-C3-C4 -54°; C6-C7-N8-H23 -36°; C9-C10-N11-C12 35°; C10-N11-C12-S13 64° | 0.026
3: H17-N1-C2-C3 -55°; N1-C2-C3-C4 -73°; C6-C7-N8-H23 -165°; C9-C10-N11-C12 35°; C10-N11-C12-S13 64° | 0.028
4: H17-N1-C2-C3 64°; N1-C2-C3-C4 52°; C6-C7-N8-H23 164°; C9-C10-N11-C12 32°; C10-N11-C12-S13 64° | 0.028
5: H17-N1-C2-C3 55°; N1-C2-C3-C4 73°; C6-C7-N8-H23 36°; C9-C10-N11-C12 33°; C10-N11-C12-S13 64° | 0.032

**NCc1ccc2c(c1)CC[C@@H]2/N=C/[C@H]1CCSC1**

1: H19-N1-C2-C3 -58°; N1-C2-C3-C4 -92°; C10-C11-N12-C13 122°; N12-C13-C14-C15 14° | 0.000
2: H19-N1-C2-C3 -58°; N1-C2-C3-C4 90°; C10-C11-N12-C13 124°; N12-C13-C14-C15 20° | 0.004
3: H19-N1-C2-C3 178°; N1-C2-C3-C4 142°; C10-C11-N12-C13 125°; N12-C13-C14-C15 17° | 0.004
4: H19-N1-C2-C3 -57°; N1-C2-C3-C4 -88°; C10-C11-N12-C13 122°; N12-C13-C14-C15 118° | 0.025
5: H19-N1-C2-C3 177°; N1-C2-C3-C4 138°; C10-C11-N12-C13 131°; N12-C13-C14-C15 126° | 0.027

**NCc1ccc2c(c1)CC[C@@H]2/N=C\[C@@H]1CCSC1**

1: H19-N1-C2-C3 58°; N1-C2-C3-C4 -90°; C10-C11-N12-C13 154°; N12-C13-C14-C15 -122° | 0.000
2: H19-N1-C2-C3 -58°; N1-C2-C3-C4 88°; C10-C11-N12-C13 133°; N12-C13-C14-C15 -155° | 0.003
3: H19-N1-C2-C3 177°; N1-C2-C3-C4 -42°; C10-C11-N12-C13 153°; N12-C13-C14-C15 -118° | 0.005
4: H19-N1-C2-C3 -178°; N1-C2-C3-C4 43°; C10-C11-N12-C13 155°; N12-C13-C14-C15 -119° | 0.007
5: H19-N1-C2-C3 -65°; N1-C2-C3-C4 137°; C10-C11-N12-C13 150°; N12-C13-C14-C15 -89° | 0.015